**Bond dissociation enthalpy by substituent, computed (isolated molecules, 298.15 K, ±0.02 eV)**

| substituent | molecule | product | bond dissociation enthalpy (eV) |
| --- | --- | --- | --- |
| methyl | Cc1ccc(-c2cccc(C)c2)cc1 | Cc1[c]c(-c2ccc(C)cc2)ccc1 + [H] | 4.872 |
| H | Cc1ccc(-c2ccccc2)cc1 | Cc1ccc(-c2[c]cccc2)cc1 + [H] | 4.876 |
| mercapto | Cc1ccc(-c2cccc(S)c2)cc1 | Cc1ccc(-c2[c]c(S)ccc2)cc1 + [H] | 4.883 |
| chloromethyl | Cc1ccc(-c2cccc(CCl)c2)cc1 | Cc1ccc(-c2[c]c(CCl)ccc2)cc1 + [H] | 4.897 |
| formyl | Cc1ccc(-c2cccc(C=O)c2)cc1 | Cc1ccc(-c2[c]c(C=O)ccc2)cc1 + [H] | 4.911 |

| substituent | molecule | product | bond dissociation enthalpy (eV) |
| --- | --- | --- | --- |
| carbamoyl | COOCC(=O)NCC(N)=O | COOCC(=O)N[CH]C(N)=O + [H] | 3.809 |
| nitro | COOCC(=O)NC[N+](=O)[O-] | COOCC(=O)N[CH][N+](=O)[O-] + [H] | 3.821 |
| acetamido | COOCC(=O)NCNC(C)=O | COOCC(=O)N[CH]NC(C)=O + [H] | 3.950 |
| aminomethyl | COOCC(=O)NCCN | COOCC(=O)N[CH]CN + [H] | 4.017 |
| isopropyl | COOCC(=O)NCC(C)C | COOCC(=O)N[CH]C(C)C + [H] | 4.100 |

| substituent | molecule | product | bond dissociation enthalpy (eV) |
| --- | --- | --- | --- |
| propynyl | CC#CC=C=COc1ccccc1 | CC#CC=C=[C]Oc1ccccc1 + [H] | 3.874 |
| cyclopropyl | C(=COc1ccccc1)=CC1CC1 | [C](=C=CC1CC1)Oc1ccccc1 + [H] | 4.102 |
| H | C=C=COc1ccccc1 | C=C=[C]Oc1ccccc1 + [H] | 4.105 |
| propargyl | C#CCC=C=COc1ccccc1 | C#CCC=C=[C]Oc1ccccc1 + [H] | 4.141 |
| aminomethyl | NCC=C=COc1ccccc1 | NCC=C=[C]Oc1ccccc1 + [H] | 4.175 |